# Bonds broken and formed, calculated (isolated molecules, 298.15 K, bond dissociation enthalpies in kcal/mol, machine-learned potential, ±0.5 kcal/mol)

CC(=O)NCC=NO + Br → CC(=O)NCBr + C=NO: ΔH 8.0 kcal/mol
  broken: C-C in CC(=O)NCC=NO 90.6, Br-H in Br 87.2
  formed: C-Br in CC(=O)NCBr 64.5, C-H in C=NO 105.3

CC(=O)OC(C)=NO + Br → CC(=O)OC(CBr)=NO + [H][H]: ΔH 17.1 kcal/mol
  broken: C-H in CC(=O)OC(C)=NO 90.5, Br-H in Br 87.2
  formed: C-Br in CC(=O)OC(CBr)=NO 56.5, H-H in [H][H] 104.1

CC(=O)OC(CS(C)(=O)=O)=NO + O → CS(=O)(=O)CC(O)=NO + CC(=O)O: ΔH -6.2 kcal/mol
  broken: C-O in CC(=O)OC(CS(C)(=O)=O)=NO 97.8, O-H in O 118.6
  formed: C-O in CS(=O)(=O)CC(O)=NO 113.3, O-H in CC(=O)O 109.3